Computed conformers of O[C@@H](Cn1ccc2nc3nnccc3nc21)c1ccccc1 (isolated molecules, atoms numbered as in the SMILES, hydrogens last, machine-learned potential, ±0.4 kJ/mol)

conformer  shape                                                                                                      energy above the lowest (kJ/mol)
1          H23-O1-C2-C3 -171°; O1-C2-C3-N4 69°; C2-C3-N4-C5 -74°; O1-C2-C17-C18 151°                                  0.00
2          H23-O1-C2-C3 -38°; O1-C2-C3-N4 83°; C2-C3-N4-C5 110°; O1-C2-C17-C18 -24°; hydrogen bond O1-H···N15 1.94 Å  4.08
3          H23-O1-C2-C3 -34°; O1-C2-C3-N4 81°; C2-C3-N4-C5 106°; O1-C2-C17-C18 159°; hydrogen bond O1-H···N15 1.95 Å  4.16
4          H23-O1-C2-C3 -42°; O1-C2-C3-N4 84°; C2-C3-N4-C5 112°; O1-C2-C17-C18 -20°; hydrogen bond O1-H···N15 1.94 Å  4.20